Conformers, computed (isolated molecules, atoms numbered as in the SMILES, hydrogens last, from a machine-learned potential, ±0.1 kcal/mol)

C[C@@H](C#N)Cc1ccc(C#N)cc1:

conformer: shape | energy above the lowest (kcal/mol)
- 1: C1-C2-C5-C6 174°; C2-C5-C6-C7 89° | 0.00
- 2: C1-C2-C5-C6 -58°; C2-C5-C6-C7 98° | 0.11
- 3: C1-C2-C5-C6 64°; C2-C5-C6-C7 76° | 0.34

C[C@@H](C#N)N(C)C:

conformer: shape; energy above the lowest (kcal/mol)
- 1: C1-C2-N5-C6 170°; 0.00
- 2: C1-C2-N5-C6 59°; 2.16
- 3: C1-C2-N5-C6 -57°; 2.62

CC(C)(C)[C@@H](C#N)CBr:

conformer: shape | energy above the lowest (kcal/mol)
- 1: C1-C2-C5-C6 -65°; C2-C5-C8-Br9 170° | 0.00
- 2: C1-C2-C5-C6 -57°; C2-C5-C8-Br9 93° | 1.44

CC(C)(C)[C@@H](C#N)CC1CC1:

- 1: C1-C2-C5-C6 58°; C2-C5-C8-C9 174°; C5-C8-C9-C10 -81° | 0.00
- 2: C1-C2-C5-C6 -64°; C2-C5-C8-C9 173°; C5-C8-C9-C10 159° | 0.44
- 3: C1-C2-C5-C6 63°; C2-C5-C8-C9 95°; C5-C8-C9-C10 79° | 2.24
- 4: C1-C2-C5-C6 -173°; C2-C5-C8-C9 -60°; C5-C8-C9-C10 -77° | 2.39

CC(C)(C)[C@@H](C#N)C[C@@H]1CO1:

- 1: C1-C2-C5-C6 176°; C2-C5-C8-C9 175°; C5-C8-C9-C10 -91° | 0.00
- 2: C1-C2-C5-C6 67°; C2-C5-C8-C9 -64°; C5-C8-C9-C10 161° | 0.20
- 3: C1-C2-C5-C6 63°; C2-C5-C8-C9 90°; C5-C8-C9-C10 132° | 1.64
- 4: C1-C2-C5-C6 -65°; C2-C5-C8-C9 172°; C5-C8-C9-C10 154° | 1.70
- 5: C1-C2-C5-C6 69°; C2-C5-C8-C9 -63°; C5-C8-C9-C10 -83° | 1.75

CC(C)(C)[C@@H](C#N)CCN:

- 1: C1-C2-C5-C6 174°; C2-C5-C8-C9 170°; C5-C8-C9-N10 -63°; C8-C9-N10-H25 -74° | 0.00
- 2: C1-C2-C5-C6 57°; C2-C5-C8-C9 173°; C5-C8-C9-N10 -178°; C8-C9-N10-H25 175° | 1.00
- 3: C1-C2-C5-C6 175°; C2-C5-C8-C9 175°; C5-C8-C9-N10 -63°; C8-C9-N10-H25 69° | 1.38
- 4: C1-C2-C5-C6 59°; C2-C5-C8-C9 -177°; C5-C8-C9-N10 88°; C8-C9-N10-H25 -72° | 1.85
- 5: C1-C2-C5-C6 173°; C2-C5-C8-C9 167°; C5-C8-C9-N10 72°; C8-C9-N10-H25 -61° | 2.04